# Conformers (calculated, gas phase, atoms numbered as in the SMILES, hydrogens last, ±0.4 kJ/mol)

## CS[C@H](Cl)Cc1ccco1

{"conformer": "1", "shape": "C1-S2-C3-Cl4 -63°; S2-C3-C5-C6 -174°; C3-C5-C6-C7 -116°", "relative_energy_kj_per_mol": 0.0}
{"conformer": "2", "shape": "C1-S2-C3-Cl4 -63°; S2-C3-C5-C6 -62°; C3-C5-C6-C7 119°", "relative_energy_kj_per_mol": 0.2}
{"conformer": "3", "shape": "C1-S2-C3-Cl4 69°; S2-C3-C5-C6 -56°; C3-C5-C6-C7 123°", "relative_energy_kj_per_mol": 1.7}
{"conformer": "4", "shape": "C1-S2-C3-Cl4 69°; S2-C3-C5-C6 -55°; C3-C5-C6-C7 -81°", "relative_energy_kj_per_mol": 2.8}
{"conformer": "5", "shape": "C1-S2-C3-Cl4 66°; S2-C3-C5-C6 -171°; C3-C5-C6-C7 -118°", "relative_energy_kj_per_mol": 2.9}

## CSC[C@H](Cl)Cc1ccccc1

{"conformer": "1", "shape": "C1-S2-C3-C4 73°; S2-C3-C4-Cl5 -173°; C3-C4-C6-C7 54°; C4-C6-C7-C8 -92°", "relative_energy_kj_per_mol": 0.0}
{"conformer": "2", "shape": "C1-S2-C3-C4 75°; S2-C3-C4-Cl5 -169°; C3-C4-C6-C7 -170°; C4-C6-C7-C8 -98°", "relative_energy_kj_per_mol": 1.0}
{"conformer": "3", "shape": "C1-S2-C3-C4 -178°; S2-C3-C4-Cl5 -171°; C3-C4-C6-C7 55°; C4-C6-C7-C8 -90°", "relative_energy_kj_per_mol": 2.9}
{"conformer": "4", "shape": "C1-S2-C3-C4 -99°; S2-C3-C4-Cl5 -174°; C3-C4-C6-C7 -174°; C4-C6-C7-C8 80°", "relative_energy_kj_per_mol": 4.7}
{"conformer": "5", "shape": "C1-S2-C3-C4 -77°; S2-C3-C4-Cl5 -71°; C3-C4-C6-C7 -67°; C4-C6-C7-C8 -72°", "relative_energy_kj_per_mol": 5.1}

## CSC[C@H](Cl)NC(C)=O

{"conformer": "1", "shape": "C1-S2-C3-C4 63°; S2-C3-C4-Cl5 -179°; C3-C4-N6-C7 -115°; C4-N6-C7-C8 177°", "relative_energy_kj_per_mol": 0.0}
{"conformer": "2", "shape": "C1-S2-C3-C4 -84°; S2-C3-C4-Cl5 -169°; C3-C4-N6-C7 -150°; C4-N6-C7-C8 -172°", "relative_energy_kj_per_mol": 6.6}
{"conformer": "3", "shape": "C1-S2-C3-C4 -85°; S2-C3-C4-Cl5 77°; C3-C4-N6-C7 -163°; C4-N6-C7-C8 15°", "relative_energy_kj_per_mol": 6.7}
{"conformer": "4", "shape": "C1-S2-C3-C4 167°; S2-C3-C4-Cl5 -179°; C3-C4-N6-C7 -153°; C4-N6-C7-C8 -175°", "relative_energy_kj_per_mol": 7.3}

## CSC[C@H](Cl)OC(C)=O

{"conformer": "1", "shape": "C1-S2-C3-C4 68°; S2-C3-C4-Cl5 180°; C3-C4-O6-C7 -114°; C4-O6-C7-C8 178°", "relative_energy_kj_per_mol": 0.0}
{"conformer": "2", "shape": "C1-S2-C3-C4 -87°; S2-C3-C4-Cl5 -175°; C3-C4-O6-C7 -157°; C4-O6-C7-C8 -177°", "relative_energy_kj_per_mol": 1.2}
{"conformer": "3", "shape": "C1-S2-C3-C4 91°; S2-C3-C4-Cl5 -71°; C3-C4-O6-C7 -157°; C4-O6-C7-C8 -176°", "relative_energy_kj_per_mol": 6.1}
{"conformer": "4", "shape": "C1-S2-C3-C4 158°; S2-C3-C4-Cl5 -178°; C3-C4-O6-C7 -156°; C4-O6-C7-C8 -179°", "relative_energy_kj_per_mol": 7.0}
{"conformer": "5", "shape": "C1-S2-C3-C4 -78°; S2-C3-C4-Cl5 -71°; C3-C4-O6-C7 -87°; C4-O6-C7-C8 -178°", "relative_energy_kj_per_mol": 9.6}

## CSC[C@H](Cl)[S@@](C)=O

{"conformer": "1", "shape": "C1-S2-C3-C4 110°; S2-C3-C4-Cl5 63°; C3-C4-S6-C7 -163°", "relative_energy_kj_per_mol": 0.0}
{"conformer": "2", "shape": "C1-S2-C3-C4 -74°; S2-C3-C4-Cl5 -69°; C3-C4-S6-C7 -170°", "relative_energy_kj_per_mol": 0.3}
{"conformer": "3", "shape": "C1-S2-C3-C4 90°; S2-C3-C4-Cl5 -72°; C3-C4-S6-C7 -166°", "relative_energy_kj_per_mol": 0.9}
{"conformer": "4", "shape": "C1-S2-C3-C4 -164°; S2-C3-C4-Cl5 -66°; C3-C4-S6-C7 -167°", "relative_energy_kj_per_mol": 2.9}

## CSC[C@H](Cl)c1ccc([N+](=O)[O-])cc1

{"conformer": "1", "shape": "C1-S2-C3-C4 -90°; S2-C3-C4-Cl5 -173°; C3-C4-C6-C7 -106°; C8-C9-N10-O11 180°", "relative_energy_kj_per_mol": 0.0}
{"conformer": "2", "shape": "C1-S2-C3-C4 75°; S2-C3-C4-Cl5 -174°; C3-C4-C6-C7 66°; C8-C9-N10-O11 0°", "relative_energy_kj_per_mol": 3.8}
{"conformer": "3", "shape": "C1-S2-C3-C4 168°; S2-C3-C4-Cl5 -178°; C3-C4-C6-C7 -110°; C8-C9-N10-O11 180°", "relative_energy_kj_per_mol": 6.6}
{"conformer": "4", "shape": "C1-S2-C3-C4 95°; S2-C3-C4-Cl5 68°; C3-C4-C6-C7 -86°; C8-C9-N10-O11 -2°", "relative_energy_kj_per_mol": 7.2}
{"conformer": "5", "shape": "C1-S2-C3-C4 -74°; S2-C3-C4-Cl5 -65°; C3-C4-C6-C7 -108°; C8-C9-N10-O11 178°", "relative_energy_kj_per_mol": 9.2}